Conformers (computed, gas phase, atoms numbered as in the SMILES, hydrogens last, from a machine-learned potential, ±0.004 eV)

**CN(C)C[SiH2]C(C)(C)C**

| conformer | shape | relative energy (eV) |
| --- | --- | --- |
| 1 | C1-N2-C4-Si5 171°; N2-C4-Si5-C6 -53°; C4-Si5-C6-C7 73° | 0.000 |
| 2 | C1-N2-C4-Si5 -78°; N2-C4-Si5-C6 170°; C4-Si5-C6-C7 -67° | 0.061 |
| 3 | C1-N2-C4-Si5 -73°; N2-C4-Si5-C6 128°; C4-Si5-C6-C7 -62° | 0.084 |
| 4 | C1-N2-C4-Si5 -62°; N2-C4-Si5-C6 -180°; C4-Si5-C6-C7 180° | 0.139 |
| 5 | C1-N2-C4-Si5 58°; N2-C4-Si5-C6 139°; C4-Si5-C6-C7 -64° | 0.151 |

**CN(C)C[SiH2]S**

| conformer | shape | relative energy (eV) |
| --- | --- | --- |
| 1 | C1-N2-C4-Si5 -69°; N2-C4-Si5-S6 -43°; C4-Si5-S6-H17 20° | 0.000 |
| 2 | C1-N2-C4-Si5 160°; N2-C4-Si5-S6 180°; C4-Si5-S6-H17 -68° | 0.066 |
| 3 | C1-N2-C4-Si5 79°; N2-C4-Si5-S6 -175°; C4-Si5-S6-H17 -176° | 0.086 |
| 4 | C1-N2-C4-Si5 -167°; N2-C4-Si5-S6 -82°; C4-Si5-S6-H17 -63° | 0.092 |

**CN(C)C[SiH2][N+](=O)[O-]**

| conformer | shape | relative energy (eV) |
| --- | --- | --- |
| 1 | C1-N2-C4-Si5 -118°; N2-C4-Si5-N6 -179°; C4-Si5-N6-O7 -11° | 0.000 |
| 2 | C1-N2-C4-Si5 144°; N2-C4-Si5-N6 -67°; C4-Si5-N6-O7 -32° | 0.010 |
| 3 | C1-N2-C4-Si5 -174°; N2-C4-Si5-N6 -85°; C4-Si5-N6-O7 137° | 0.011 |
| 4 | C1-N2-C4-Si5 56°; N2-C4-Si5-N6 -78°; C4-Si5-N6-O7 -48° | 0.076 |

**CN(C)C[SiH2]c1ccc(C#N)cc1**

| conformer | shape | relative energy (eV) |
| --- | --- | --- |
| 1 | C1-N2-C4-Si5 80°; N2-C4-Si5-C6 68°; C4-Si5-C6-C7 -42° | 0.000 |
| 2 | C1-N2-C4-Si5 147°; N2-C4-Si5-C6 51°; C4-Si5-C6-C7 -84° | 0.045 |
| 3 | C1-N2-C4-Si5 159°; N2-C4-Si5-C6 65°; C4-Si5-C6-C7 -107° | 0.047 |
| 4 | C1-N2-C4-Si5 165°; N2-C4-Si5-C6 -178°; C4-Si5-C6-C7 -94° | 0.050 |
| 5 | C1-N2-C4-Si5 78°; N2-C4-Si5-C6 179°; C4-Si5-C6-C7 -178° | 0.079 |

**CN(C)C[SiH2]c1ccco1**

| conformer | shape | relative energy (eV) |
| --- | --- | --- |
| 1 | C1-N2-C4-Si5 176°; N2-C4-Si5-C6 -48°; C4-Si5-C6-C7 14° | 0.000 |
| 2 | C1-N2-C4-Si5 78°; N2-C4-Si5-C6 -177°; C4-Si5-C6-C7 -113° | 0.033 |
| 3 | C1-N2-C4-Si5 -175°; N2-C4-Si5-C6 -81°; C4-Si5-C6-C7 -88° | 0.044 |
| 4 | C1-N2-C4-Si5 154°; N2-C4-Si5-C6 -67°; C4-Si5-C6-C7 66° | 0.059 |

**CN(C)C[SiH2]c1cccs1**

| conformer | shape | relative energy (eV) |
| --- | --- | --- |
| 1 | C1-N2-C4-Si5 152°; N2-C4-Si5-C6 -64°; C4-Si5-C6-C7 -137° | 0.000 |
| 2 | C1-N2-C4-Si5 -80°; N2-C4-Si5-C6 -64°; C4-Si5-C6-C7 44° | 0.016 |
| 3 | C1-N2-C4-Si5 -162°; N2-C4-Si5-C6 -178°; C4-Si5-C6-C7 -101° | 0.042 |
| 4 | C1-N2-C4-Si5 -68°; N2-C4-Si5-C6 77°; C4-Si5-C6-C7 54° | 0.049 |
| 5 | C1-N2-C4-Si5 65°; N2-C4-Si5-C6 168°; C4-Si5-C6-C7 -57° | 0.050 |